Conformers, computed (gas phase, atoms numbered as in the SMILES, hydrogens last, machine-learned potential, ±0.1 kcal/mol)

CO[C@@H]1C[C@H](NS(=O)(=O)c2ccccc2)C1:

conformer	shape	ΔE (kcal/mol)
1	C1-O2-C3-C4 177°; C4-C5-N6-S7 89°; C5-N6-S7-O8 55°; N6-S7-C10-C11 -79°	0.00
2	C1-O2-C3-C4 175°; C4-C5-N6-S7 167°; C5-N6-S7-O8 -56°; N6-S7-C10-C11 -100°	0.01
3	C1-O2-C3-C4 175°; C4-C5-N6-S7 173°; C5-N6-S7-O8 177°; N6-S7-C10-C11 -97°	0.78
4	C1-O2-C3-C4 175°; C4-C5-N6-S7 177°; C5-N6-S7-O8 29°; N6-S7-C10-C11 -74°	1.10
5	C1-O2-C3-C4 -74°; C4-C5-N6-S7 173°; C5-N6-S7-O8 28°; N6-S7-C10-C11 -76°	1.33

CO[C@H]1C[C@](O)(Cl)CC[C@H](C#N)[C@H]1[N+](=O)[O-]:

conformer	shape	ΔE (kcal/mol)
1	C1-O2-C3-C4 67°; C4-C5-O6-H23 -175°; C10-C13-N14-O15 -169°	0.00
2	C1-O2-C3-C4 160°; C4-C5-O6-H23 -54°; C10-C13-N14-O15 -132°	0.07
3	C1-O2-C3-C4 168°; C4-C5-O6-H23 -49°; C10-C13-N14-O15 -144°	0.67
4	C1-O2-C3-C4 152°; C4-C5-O6-H23 26°; C10-C13-N14-O15 -167°; hydrogen bond O6-H···O2 1.98 Å	1.07

CO[C@H]1C[C@](O)(Cl)CC[C@H](C#N)[C@@H]1[N+](=O)[O-]:

conformer	shape	ΔE (kcal/mol)
1	C1-O2-C3-C4 91°; C4-C5-O6-H23 -31°; C10-C13-N14-O15 -119°; hydrogen bond O6-H···O2 2.19 Å	0.00
2	C1-O2-C3-C4 94°; C4-C5-O6-H23 -174°; C10-C13-N14-O15 85°	4.26
3	C1-O2-C3-C4 -65°; C4-C5-O6-H23 -171°; C10-C13-N14-O15 -54°	5.17

CO[C@H]1C[C@@](O)(Cl)CC[C@H](C#N)[C@H]1[N+](=O)[O-]:

conformer	shape	ΔE (kcal/mol)
1	C1-O2-C3-C4 73°; C4-C5-O6-H23 175°; C10-C13-N14-O15 12°	0.00
2	C1-O2-C3-C4 162°; C4-C5-O6-H23 57°; C10-C13-N14-O15 -132°	0.09
3	C1-O2-C3-C4 81°; C4-C5-O6-H23 -176°; C10-C13-N14-O15 -136°	1.13
4	C1-O2-C3-C4 86°; C4-C5-O6-H23 62°; C10-C13-N14-O15 -154°	1.16
5	C1-O2-C3-C4 81°; C4-C5-O6-H23 64°; C10-C13-N14-O15 44°	1.43

CO[C@H]1C[C@@](O)(F)N[C@]2(Cl)[C@@H](N)O[C@@H]12:

conformer	shape	ΔE (kcal/mol)
1	C1-O2-C3-C4 169°; C4-C5-O6-H21 -164°; C9-C11-N12-H24 179°	0.00
2	C1-O2-C3-C4 169°; C4-C5-O6-H21 -165°; C9-C11-N12-H24 -102°	1.86
3	C1-O2-C3-C4 72°; C4-C5-O6-H21 -164°; C9-C11-N12-H24 55°	2.16
4	C1-O2-C3-C4 -71°; C4-C5-O6-H21 -164°; C9-C11-N12-H24 180°	6.38

CO[C@H]1C[C@](O)(NC(=O)c2nnc[nH]2)C[C@H]1NCc1ccnnn1:

conformer	shape	ΔE (kcal/mol)
1	C1-O2-C3-C4 79°; C4-C5-O6-H31 -63°; C4-C5-N7-C8 71°; C5-N7-C8-O9 -4°; N7-C8-C10-N11 0°; hydrogen bond O6-H···O9 2.16 Å	0.00
2	C1-O2-C3-C4 78°; C4-C5-O6-H31 -63°; C4-C5-N7-C8 70°; C5-N7-C8-O9 -5°; N7-C8-C10-N11 -1°; hydrogen bond O6-H···O9 2.18 Å	0.00
3	C1-O2-C3-C4 73°; C4-C5-O6-H31 178°; C4-C5-N7-C8 172°; C5-N7-C8-O9 4°; N7-C8-C10-N11 1°; hydrogen bond O6-H···O9 2.14 Å	0.32
4	C1-O2-C3-C4 162°; C4-C5-O6-H31 179°; C4-C5-N7-C8 172°; C5-N7-C8-O9 2°; N7-C8-C10-N11 0°; hydrogen bond O6-H···O9 2.09 Å; hydrogen bond N17-H···O6 2.28 Å	1.47
5	C1-O2-C3-C4 82°; C4-C5-O6-H31 56°; C4-C5-N7-C8 -169°; C5-N7-C8-O9 14°; N7-C8-C10-N11 3°; hydrogen bond O6-H···O2 2.05 Å	2.01